Bond dissociation enthalpies (calculated, isolated molecules, 298.15 K, ±0.5 kcal/mol):

SC1CCC(Br)CC1:

bond	radicals formed	bond dissociation enthalpy (kcal/mol)
C-Br	SC1CC[CH]CC1 + bromine atom, [Br]	71.9
C-S	sulfanyl radical, [SH] + BrC1CC[CH]CC1	74.8
S-H	[S]C1CCC(Br)CC1 + hydrogen atom, [H]	87.9
C-H	S[C]1CCC(Br)CC1 + hydrogen atom, [H]	93.3
C-H	SC1C[CH]C(Br)CC1 + hydrogen atom, [H]	96.1
C-H	SC1CC[C](Br)CC1 + hydrogen atom, [H]	97.7
C-H	SC1[CH]CC(Br)CC1 + hydrogen atom, [H]	98.9

C=Cc1cccc(S(=O)(=O)NCO)c1:

bond	radicals formed	bond dissociation enthalpy (kcal/mol)
N-S	C=Cc1cccc([S](=O)=O)c1 + [NH]CO	75.7
C-S	C=Cc1c[c]ccc1 + O=[S](=O)NCO	87.0
C-N	C=Cc1cccc(S([NH])(=O)=O)c1 + [CH2]O	94.4
C-H	C=Cc1cccc(S(=O)(=O)N[CH]O)c1 + hydrogen atom, [H]	95.1
C-O	[CH2]NS(=O)(=O)c1cccc(C=C)c1 + hydroxyl radical, [OH]	95.1
C-H	C=[C]c1cccc(S(=O)(=O)NCO)c1 + hydrogen atom, [H]	103.4
N-H	C=Cc1cccc(S(=O)(=O)[N]CO)c1 + hydrogen atom, [H]	106.7
O-H	C=Cc1cccc(S(=O)(=O)NC[O])c1 + hydrogen atom, [H]	107.9
C-H	[CH]=Cc1cccc(S(=O)(=O)NCO)c1 + hydrogen atom, [H]	112.2
C-H	C=Cc1[c]ccc(S(=O)(=O)NCO)c1 + hydrogen atom, [H]	112.6
C-H	C=Cc1c[c]cc(S(=O)(=O)NCO)c1 + hydrogen atom, [H]	113.2
C-H	C=Cc1[c]c(S(=O)(=O)NCO)ccc1 + hydrogen atom, [H]	114.0
C-H	C=Cc1cc[c]c(S(=O)(=O)NCO)c1 + hydrogen atom, [H]	114.8
C-C	vinyl radical, [CH]=C + O=S(=O)(NCO)c1c[c]ccc1	116.5

N#Cc1coc(Br)n1:

bond	radicals formed	bond dissociation enthalpy (kcal/mol)
C-Br	N#Cc1co[c]n1 + bromine atom, [Br]	84.4
C-H	N#Cc1[c]oc(Br)n1 + hydrogen atom, [H]	123.1
C-C	[C]#N + Brc1n[c]co1	136.4